Conformers, computed (gas phase, atoms numbered as in the SMILES, hydrogens last, ±0.1 kcal/mol)

**C[Si](C)(C)CC(=O)/N=C\S**

conformer: shape | relative energy (kcal/mol)
1: C1-Si2-C5-C6 56°; Si2-C5-C6-O7 83°; C5-C6-N8-C9 -135°; N8-C9-S10-H23 -14° | 0.00
2: C1-Si2-C5-C6 -63°; Si2-C5-C6-O7 89°; C5-C6-N8-C9 135°; N8-C9-S10-H23 14° | 0.01
3: C1-Si2-C5-C6 -50°; Si2-C5-C6-O7 90°; C5-C6-N8-C9 -134°; N8-C9-S10-H23 -13° | 0.01

**C[Si](C)(C)CC(=O)/N=C/[SiH3]**

1: C1-Si2-C5-C6 -179°; Si2-C5-C6-O7 86°; C5-C6-N8-C9 -134° | 0.00
2: C1-Si2-C5-C6 -66°; Si2-C5-C6-O7 81°; C5-C6-N8-C9 -136° | 0.00
3: C1-Si2-C5-C6 78°; Si2-C5-C6-O7 94°; C5-C6-N8-C9 -135° | 0.07